## Electron affinities of radicals, computed (gas phase, 298.15 K, from a machine-learned potential, ±0.02 eV)

radical,anion,electron affinity (eV)
N#C[C]1CCOCC1,N#C[C-]1CCOCC1,1.440
[O]C(=O)C1CCOCC1,O=C([O-])C1CCOCC1,3.564
O=C(O)[C]1CCOCC1,O=C(O)[C-]1CCOCC1,1.708